# Reaction thermochemistry (computed, isolated molecules, 298.15 K, ±0.6 kcal/mol)

| reaction | type | ΔH (kcal/mol) | ΔG (kcal/mol) | log10 K |
| --- | --- | --- | --- | --- |
| CCN=CC=CN + chlorine (ClCl) = NC=CC=NCCCl + hydrogen chloride (Cl) | chlorination of a saturated carbon | -28.7 | -27.8 | 20.4 |
| CN(C)C=CC=N + hydrogen chloride (Cl) = CN(C)CC(Cl)C=N | addition of hydrogen chloride to the C=C bond | -3.3 | 7.5 | -5.5 |
| CN(C)C=CC=NS + 1,3-butadiene (C=CC=C) = CN(C)C1CC=CCC1C=NS | Diels-Alder reaction with 1,3-butadiene | -28.1 | -13.0 | 9.5 |
| CN(C)N=CC=CCO + hydrogen chloride (Cl) = CN(C)N=CC(Cl)CCO | addition of hydrogen chloride to the C=C bond | -11.3 | -0.6 | 0.4 |
| CN=CC=CP(C)C + chlorine (ClCl) = CN=CC=CP(C)CCl + hydrogen chloride (Cl) | chlorination of a saturated carbon | -26.7 | -25.9 | 19.0 |
| COC=CC=N + hydrogen bromide (Br) = COC(Br)CC=N | addition of hydrogen bromide to the C=C bond | -12.3 | -2.4 | 1.8 |
| COC=CC=NC#N + methane (C) = C=NC#N + CC=COC | exchange of groups with methane | 17.4 | 15.3 | -11.2 |
| COC=CC=NC1CC1 + chlorine (ClCl) = COC=CC=NC1(Cl)CC1 + hydrogen chloride (Cl) | chlorination of a saturated carbon | -31.5 | -30.7 | 22.5 |
| COCC=CC=N + water (O) = COCC(O)CC=N | addition of water to the C=C bond | -11.2 | 0.5 | -0.3 |
| COCN=CC=CN + 1,3-butadiene (C=CC=C) = COCN=CC1CC=CCC1N | Diels-Alder reaction with 1,3-butadiene | -27.1 | -12.6 | 9.2 |
| CP(C)C=CC=N + hydrogen ([H][H]) = CP(C)C=CCN | hydrogenation of the C=N bond | -20.6 | -12.0 | 8.8 |
| CP(C)C=CC=NCl + methane (C) = C=NCl + CC=CP(C)C | exchange of groups with methane | 10.7 | 8.4 | -6.2 |